Computed proton affinities (isolated molecules, 298.15 K, ±2 kJ/mol)

CCc1cccc(N)n1:

| ion formed | atom | proton affinity (kJ/mol) |
| --- | --- | --- |
| CCc1cccc(N)[nH+]1 | N | 964 |
| CCc1cccc([NH3+])n1 | N | 882 |

CCc1cccc(O)n1:

| ion formed | atom | proton affinity (kJ/mol) |
| --- | --- | --- |
| CCc1cccc(O)[nH+]1 | N | 933 |
| CCc1cccc([OH2+])n1 | O | 749 |

CCc1cccc(OC(C)=O)n1:

| ion formed | atom | proton affinity (kJ/mol) |
| --- | --- | --- |
| CCc1cccc(OC(C)=O)[nH+]1 | N | 958 |

CCc1cccc(OC)n1:

| ion formed | atom | proton affinity (kJ/mol) |
| --- | --- | --- |
| CCc1cccc(OC)[nH+]1 | N | 952 |
| CCc1cccc([OH+]C)n1 | O | 791 |

CCc1cccc(S)n1:

| ion formed | atom | proton affinity (kJ/mol) |
| --- | --- | --- |
| CCc1cccc(S)[nH+]1 | N | 940 |
| CCc1cccc([SH2+])n1 | S | 793 |

CCc1cccc(SC)n1:

| ion formed | atom | proton affinity (kJ/mol) |
| --- | --- | --- |
| CCc1cccc(SC)[nH+]1 | N | 955 |
| CCc1cccc([SH+]C)n1 | S | 844 |

CN(C)c1cccc(-c2ccccc2)n1:

| ion formed | atom | proton affinity (kJ/mol) |
| --- | --- | --- |
| CN(C)c1cccc(-c2ccccc2)[nH+]1 | N | 991 |
| C[NH+](C)c1cccc(-c2ccccc2)n1 | N | 943 |

CN(C)c1cccc(C#N)n1:

| ion formed | atom | proton affinity (kJ/mol) |
| --- | --- | --- |
| CN(C)c1cccc(C#N)[nH+]1 | N | 925 |
| C[NH+](C)c1cccc(C#N)n1 | N | 892 |
| CN(C)c1cccc(C#[NH+])n1 | N | 832 |